# Isomers (calculated, isolated molecules, 298.15 K)

## C11H17NO (±0.6 kcal/mol)

| isomer | ΔH relative to the lowest isomer listed (kcal/mol) |
| --- | --- |
| CCOc1cccc(C(C)(C)C)n1 | 0.0 |
| CC(C)(C)c1ccc(OCN)cc1 | 6.9 |
| CC(C)(C)c1cnccc1CCO | 11.7 |
| CC(C)(C)c1c[nH]c2c1COCC2 | 13.0 |
| CNc1cccc(OC)c1C(C)C | 18.4 |
| CC#C[C@H]1C[C@@H](N)CC[C@@H]1C(C)=O | 33.7 |
| C#C[C@H]1CC[C@@H]2CCCO[C@H]2[C@@H]1N | 39.9 |
| C#C[C@H]1CC[C@@H]2CNCO[C@@]2(C)C1 | 45.9 |
| C(#C[C@H]1CCCCN1)[C@H]1CCOC1 | 56.0 |
| C#C[C@H]1CC[C@@H]2NCCC[C@H]2CO1 | 56.8 |
| C#C[C@H]1CCCC[C@]1(NC=C)OC | 61.2 |
| C(#CN1CCCOC1)C1CCCC1 | 62.3 |

## C5H10NO2P (±0.19 kcal/mol)

| isomer | ΔH relative to the lowest isomer listed (kcal/mol) |
| --- | --- |
| CP(C)CC(=O)/N=C\O | 0.0 |
| CP(C)CC(=O)/N=C/O | 3.7 |